Computed acidities (gas phase, 298.15 K, from a machine-learned potential, ±0.4 kcal/mol)

CC(=O)CC(N)C#N:

ion formed	atom	deprotonation enthalpy (kcal/mol)
CC(=O)[CH-]C(N)C#N	C	349.2
[CH2-]C(=O)CC(N)C#N	C	352.6
CC(=O)C[C-](N)C#N	C	367.2
CC(=O)CC([NH-])C#N	N	369.7

O=C(CCl)C1CO1:

ion formed	atom	deprotonation enthalpy (kcal/mol)
O=C([CH-]Cl)C1CO1	C	350.1
O=C(CCl)[C-]1CO1	C	368.4